Conformers of C=C/C=C\C(=O)COC (calculated, gas phase, atoms numbered as in the SMILES, hydrogens last, ±0.4 kJ/mol):

| conformer | shape | energy above the lowest (kJ/mol) |
| --- | --- | --- |
| 1 | C1-C2-C3-C4 -180°; C3-C4-C5-O6 6°; C4-C5-C7-O8 31°; C5-C7-O8-C9 71° | 0.0 |
| 2 | C1-C2-C3-C4 180°; C3-C4-C5-O6 4°; C4-C5-C7-O8 7°; C5-C7-O8-C9 179° | 0.5 |
| 3 | C1-C2-C3-C4 179°; C3-C4-C5-O6 1°; C4-C5-C7-O8 -179°; C5-C7-O8-C9 -74° | 2.6 |
| 4 | C1-C2-C3-C4 180°; C3-C4-C5-O6 0°; C4-C5-C7-O8 180°; C5-C7-O8-C9 180° | 8.6 |
| 5 | C1-C2-C3-C4 179°; C3-C4-C5-O6 179°; C4-C5-C7-O8 179°; C5-C7-O8-C9 75° | 12.9 |